Proton affinities of CC(C)c1c[nH]nn1 (computed, isolated molecules, 298.15 K, ±1.9 kJ/mol)

ion formed	atom	proton affinity (kJ/mol)
CC(C)c1c[nH]n[nH+]1	N	922
CC(C)c1c[nH][nH+]n1	N	866